Bond lengths and angles of C=C(C)CC(=O)O/N=C\CO, computed (gas phase, atoms numbered as in the SMILES, hydrogens last):

bond: length (Å)
C1=C2: 1.334
C2-C3: 1.499
C2-C4: 1.513
C4-C5: 1.507
C5=O6: 1.206
C5-O7: 1.347
O7-N8: 1.444
N8=C9: 1.274
C9-C10: 1.502
C10-O11: 1.414
C1-H12: 1.081
C1-H13: 1.081
C3-H14: 1.090
C3-H15: 1.088
C3-H16: 1.091
C4-H17: 1.086
C4-H18: 1.090
C9-H19: 1.085
C10-H20: 1.091
C10-H21: 1.088
O11-H22: 0.965

angle: value (degrees)
C1-C2-C3: 122.8
C1-C2-C4: 120.5
C3-C2-C4: 116.7
C2-C4-C5: 109.6
C4-C5-O6: 125.2
C4-C5-O7: 110.1
O6-C5-O7: 124.6
C5-O7-N8: 115.0
O7-N8-C9: 112.7
N8-C9-C10: 129.8
C9-C10-O11: 109.1